## Tautomeric equilibria (computed, gas phase, 298.15 K, ±0.02 eV)

tautomer A	tautomer B	ΔH (A to B) (eV)	ΔG (A to B) (eV)
O=[N+]([O-])c1ccc(C2CC2=CO)cc1	O=CC1CC1c1ccc([N+](=O)[O-])cc1	-0.867	-0.862
C#CC1CCC(=C(C)O)CC1	C#CC1CCC(C(C)=O)CC1	-0.494	-0.503
C#CC1CCC(C(=C)O)CC1	C#CC1CCC(C(C)=O)CC1	-0.490	-0.524
C=CC1CCC(=C(O)OC)CC1	C=CC1CCC(C(=O)OC)CC1	-1.212	-1.192
C=CC1CCC(=C(C)O)CC1	C=CC1CCC(C(C)=O)CC1	-0.513	-0.516
C=CC1CCC(C(=C)O)CC1	C=CC1CCC(C(C)=O)CC1	-0.508	-0.547
C=CC1CCC(OC(=C)O)CC1	C=CC1CCC(OC(C)=O)CC1	-1.144	-1.178
C=C(O)C1CCC(C=O)CC1	CC(=O)C1CCC(C=O)CC1	-0.481	-0.515
CC(O)=C1CCC(C=O)CC1	CC(=O)C1CCC(C=O)CC1	-0.498	-0.509
C=C(O)C1CCC(=CO)CC1	CC(=O)C1CCC(C=O)CC1	-0.828	-0.869
CC(O)=C1CCC(=CO)CC1	CC(=O)C1CCC(C=O)CC1	-0.828	-0.846
C=C(O)C1CCC(N(C)C)CC1	CC(=O)C1CCC(N(C)C)CC1	-0.554	-0.606
CC(O)=C1CCC(N(C)C)CC1	CC(=O)C1CCC(N(C)C)CC1	-0.513	-0.520
C=C(O)C1CCC(S)CC1	CC(=O)C1CCC(S)CC1	-0.482	-0.508
CC(O)=C1CCC(S)CC1	CC(=O)C1CCC(S)CC1	-0.501	-0.504
CC(=O)NC1CCC(=C(C)O)CC1	CC(=O)NC1CCC(C(C)=O)CC1	-0.499	-0.501
C=C(O)C1CCC(N=C(C)O)CC1	CC(=O)NC1CCC(C(C)=O)CC1	-1.119	-1.180
C=C(O)NC1CCC(C(=C)O)CC1	CC(=O)NC1CCC(C(C)=O)CC1	-1.642	-1.720
CC(=O)C1CCC(N=C(C)O)CC1	CC(=O)NC1CCC(C(C)=O)CC1	-0.549	-0.565
CC(O)=NC1CCC(CN)CC1	CC(=O)NC1CCC(CN)CC1	-0.593	-0.632
C=C(O)NC1CCC(CN)CC1	CC(=O)NC1CCC(CN)CC1	-1.019	-1.054
C=C(O)NC1CCC(F)CC1	CC(=O)NC1CCC(F)CC1	-1.083	-1.121
CC(O)=NC1CCC(F)CC1	CC(=O)NC1CCC(F)CC1	-0.573	-0.589
CC(O)=NC1CCC(O)CC1	CC(=O)NC1CCC(O)CC1	-0.626	-0.654
C=C(O)NC1CCC(O)CC1	CC(=O)NC1CCC(O)CC1	-1.087	-1.124